Calculated bonds broken and formed (isolated molecules, 298.15 K, bond dissociation enthalpies in kJ/mol, ±2 kJ/mol):

C=C(C(C)C)C1CO1 + CCl → C + C=C(C(C)C)C1(Cl)CO1
Broken: H-C in C=C(C(C)C)C1CO1 392.5, C-Cl in CCl 349.7
Formed: H-C in C 438.0, C-Cl in C=C(C(C)C)C1(Cl)CO1 330.4
ΔH = 742.2 - 768.4 = -26.2 kJ/mol

O=C(O)c1ccon1 + O → OO + O=Cc1ccon1
Broken: O-C in O=C(O)c1ccon1 459.6, O-H in O 496.4
Formed: O-O in OO 209.5, C-H in O=Cc1ccon1 389.1
ΔH = 956.0 - 598.6 = 357.4 kJ/mol